**Electron affinities of radicals (calculated, gas phase, 298.15 K, ±0.5 kcal/mol)**

{"radical": "[CH2]C(=O)CN(C(=O)O)c1ccncc1", "anion": "[CH2-]C(=O)CN(C(=O)O)c1ccncc1", "electron_affinity_kcal_per_mol": 56.8}
{"radical": "CC(=O)CN(C([O])=O)c1ccncc1", "anion": "CC(=O)CN(C(=O)[O-])c1ccncc1", "electron_affinity_kcal_per_mol": 100.2}
{"radical": "[CH2]C(=O)CN(CO)C(=O)O", "anion": "[CH2-]C(=O)CN(CO)C(=O)O", "electron_affinity_kcal_per_mol": 64.4}
{"radical": "CC(=O)[CH]N(CO)C(=O)O", "anion": "CC(=O)[CH-]N(CO)C(=O)O", "electron_affinity_kcal_per_mol": 53.8}
{"radical": "CC(=O)CN(CO)C([O])=O", "anion": "CC(=O)CN(CO)C(=O)[O-]", "electron_affinity_kcal_per_mol": 93.0}
{"radical": "[CH2]C(=O)CNC(=O)O", "anion": "[CH2-]C(=O)CNC(=O)O", "electron_affinity_kcal_per_mol": 54.7}
{"radical": "CC(=O)C[N]C(=O)O", "anion": "CC(=O)C[N-]C(=O)O", "electron_affinity_kcal_per_mol": 74.8}
{"radical": "CC(=O)CNC([O])=O", "anion": "CC(=O)CNC(=O)[O-]", "electron_affinity_kcal_per_mol": 84.1}
{"radical": "CC(=O)N(F)C([O])=O", "anion": "CC(=O)N(F)C(=O)[O-]", "electron_affinity_kcal_per_mol": 104.8}
{"radical": "[CH2]C(=O)NC(=O)O", "anion": "[CH2-]C(=O)NC(=O)O", "electron_affinity_kcal_per_mol": 65.3}
{"radical": "CC(=O)[N]C(=O)O", "anion": "CC(=O)[N-]C(=O)O", "electron_affinity_kcal_per_mol": 94.2}
{"radical": "CC(=O)NC([O])=O", "anion": "CC(=O)NC(=O)[O-]", "electron_affinity_kcal_per_mol": 94.6}
{"radical": "CC(=O)[N]N(C(=O)O)S(C)(=O)=O", "anion": "CC(=O)[N-]N(C(=O)O)S(C)(=O)=O", "electron_affinity_kcal_per_mol": 88.7}
{"radical": "CC(=O)NN(C([O])=O)S(C)(=O)=O", "anion": "CC(=O)NN(C(=O)[O-])S(C)(=O)=O", "electron_affinity_kcal_per_mol": 105.7}
{"radical": "[CH2]S(=O)(=O)N(NC(C)=O)C(=O)O", "anion": "[CH2-]S(=O)(=O)N(NC(C)=O)C(=O)O", "electron_affinity_kcal_per_mol": 74.4}